Bond dissociation enthalpies, computed (isolated molecules, 298.15 K, some bonds left out, ±2 kJ/mol)

CC(=O)CC1CN1

| bond | radicals formed | bond dissociation enthalpy (kJ/mol) |
| --- | --- | --- |
| C-C | C[C]=O + [CH2]C1CN1 | 337 |
| C-C | [CH3] + O=[C]CC1CN1 | 354 |
| C-H | CC(=O)[CH]C1CN1 + [H] | 378 |
| C-C | [CH2]C(C)=O + [CH]1CN1 | 380 |
| N-H | CC(=O)CC1C[N]1 + [H] | 398 |
| C-H | [CH2]C(=O)CC1CN1 + [H] | 402 |
| C-H | CC(=O)C[C]1CN1 + [H] | 430 |
| C-H | CC(=O)CC1[CH]N1 + [H] | 437 |

CC(=O)C(N)C(=O)OC[N+](=O)[O-]

| bond | radicals formed | bond dissociation enthalpy (kJ/mol) |
| --- | --- | --- |
| C-N | [CH2]OC(=O)C(N)C(C)=O + O=[N+][O-] | 247 |
| C-C | C[C]=O + N[CH]C(=O)OC[N+](=O)[O-] | 256 |
| C-H | CC(=O)[C](N)C(=O)OC[N+](=O)[O-] + [H] | 295 |
| C-N | CC(=O)[CH]C(=O)OC[N+](=O)[O-] + [NH2] | 332 |
| C-C | [CH3] + NC([C]=O)C(=O)OC[N+](=O)[O-] | 363 |
| C-H | [CH2]C(=O)C(N)C(=O)OC[N+](=O)[O-] + [H] | 403 |
| C-O | CC(=O)C(N)[C]=O + [O]C[N+](=O)[O-] | 415 |
| C-H | CC(=O)C(N)C(=O)O[CH][N+](=O)[O-] + [H] | 420 |
| N-H | CC(=O)C([NH])C(=O)OC[N+](=O)[O-] + [H] | 425 |

C=CCC(=O)c1cccc(C)c1

| bond | radicals formed | bond dissociation enthalpy (kJ/mol) |
| --- | --- | --- |
| C-C | [CH2]C=C + Cc1cccc([C]=O)c1 | 288 |
| C-H | C=C[CH]C(=O)c1cccc(C)c1 + [H] | 338 |
| C-H | [CH2]c1cccc(C(=O)CC=C)c1 + [H] | 376 |
| C-C | [CH]=C + [CH2]C(=O)c1cccc(C)c1 | 396 |
| C-C | C=CC[C]=O + Cc1c[c]ccc1 | 409 |
| C-C | C=CCC(=O)c1c[c]ccc1 + [CH3] | 433 |
| C-H | C=[C]CC(=O)c1cccc(C)c1 + [H] | 451 |
| C-H | [CH]=CCC(=O)c1cccc(C)c1 + [H] | 465 |
| C-H | C=CCC(=O)c1[c]c(C)ccc1 + [H] | 467 |
| C-H | C=CCC(=O)c1[c]ccc(C)c1 + [H] | 468 |
| C-H | C=CCC(=O)c1cc[c]c(C)c1 + [H] | 471 |
| C-H | C=CCC(=O)c1c[c]cc(C)c1 + [H] | 472 |

CC(C)c1cc(C(C)(C)C)ccn1

| bond | radicals formed | bond dissociation enthalpy (kJ/mol) |
| --- | --- | --- |
| C-C | C[C](C)c1ccnc(C(C)C)c1 + [CH3] | 323 |
| C-C | [CH3] + C[CH]c1cc(C(C)(C)C)ccn1 | 324 |
| C-H | C[C](C)c1cc(C(C)(C)C)ccn1 + [H] | 363 |
| C-C | C[CH]C + CC(C)(C)c1c[c]ncc1 | 409 |
| C-C | CC(C)c1c[c]ccn1 + C[C](C)C | 412 |
| C-H | [CH2]C(C)c1cc(C(C)(C)C)ccn1 + [H] | 427 |
| C-H | [CH2]C(C)(C)c1ccnc(C(C)C)c1 + [H] | 429 |
| C-H | CC(C)c1cc(C(C)(C)C)c[c]n1 + [H] | 446 |
| C-H | CC(C)c1[c]c(C(C)(C)C)ccn1 + [H] | 467 |
| C-H | CC(C)c1cc(C(C)(C)C)[c]cn1 + [H] | 470 |

CC(=O)C(C(C)C)P(C)c1nnn(C(C)(CN)C(C)(C)C)n1

| bond | radicals formed | bond dissociation enthalpy (kJ/mol) |
| --- | --- | --- |
| C-P | CC(=O)[CH]C(C)C + C[P]c1nnn(C(C)(CN)C(C)(C)C)n1 | 265 |
| C-P | CC(=O)C([P]c1nnn(C(C)(CN)C(C)(C)C)n1)C(C)C + [CH3] | 307 |
| C-C | C[C](n1nnc(P(C)C(C(C)=O)C(C)C)n1)C(C)(C)C + [CH2]N | 317 |
| C-C | C[C](CN)n1nnc(P(C)C(C(C)=O)C(C)C)n1 + C[C](C)C | 320 |
| C-C | CC(=O)[CH]P(C)c1nnn(C(C)(CN)C(C)(C)C)n1 + C[CH]C | 330 |
| C-C | C[C]=O + CC(C)[CH]P(C)c1nnn(C(C)(CN)C(C)(C)C)n1 | 337 |
| C-C | [CH3] + CC(C)C([C]=O)P(C)c1nnn(C(C)(CN)C(C)(C)C)n1 | 355 |
| C-C | C[C](C)C(C)(CN)n1nnc(P(C)C(C(C)=O)C(C)C)n1 + [CH3] | 355 |
| C-C | C[CH]C(C(C)=O)P(C)c1nnn(C(C)(CN)C(C)(C)C)n1 + [CH3] | 360 |
| C-N | [CH2]C(C)(n1nnc(P(C)C(C(C)=O)C(C)C)n1)C(C)(C)C + [NH2] | 362 |
| C-C | CC(=O)C(C(C)C)P(C)c1nnn([C](CN)C(C)(C)C)n1 + [CH3] | 364 |
| C-N | CC(=O)C(C(C)C)P(C)C1=N[N]N=N1 + C[C](CN)C(C)(C)C | 385 |
| C-H | CC(=O)C(C(C)C)P(C)c1nnn(C(C)([CH]N)C(C)(C)C)n1 + [H] | 390 |
| C-H | CC(=O)[C](C(C)C)P(C)c1nnn(C(C)(CN)C(C)(C)C)n1 + [H] | 392 |
| C-P | C[P]C(C(C)=O)C(C)C + CC(C)(C)C(C)(CN)n1n[c]nn1 | 398 |
| C-H | C[C](C)C(C(C)=O)P(C)c1nnn(C(C)(CN)C(C)(C)C)n1 + [H] | 399 |
| C-H | [CH2]C(=O)C(C(C)C)P(C)c1nnn(C(C)(CN)C(C)(C)C)n1 + [H] | 400 |
| C-H | [CH2]P(c1nnn(C(C)(CN)C(C)(C)C)n1)C(C(C)=O)C(C)C + [H] | 416 |
| N-H | CC(=O)C(C(C)C)P(C)c1nnn(C(C)(C[NH])C(C)(C)C)n1 + [H] | 419 |
| C-H | [CH2]C(C)C(C(C)=O)P(C)c1nnn(C(C)(CN)C(C)(C)C)n1 + [H] | 424 |
| C-H | [CH2]C(C)(C)C(C)(CN)n1nnc(P(C)C(C(C)=O)C(C)C)n1 + [H] | 425 |
| C-H | [CH2]C(CN)(n1nnc(P(C)C(C(C)=O)C(C)C)n1)C(C)(C)C + [H] | 425 |

CC(Cc1ccccc1)C[N+](=O)[O-]

| bond | radicals formed | bond dissociation enthalpy (kJ/mol) |
| --- | --- | --- |
| C-N | [CH2]C(C)Cc1ccccc1 + O=[N+][O-] | 263 |
| C-C | C[CH]C[N+](=O)[O-] + [CH2]c1ccccc1 | 322 |
| C-H | CC([CH]c1ccccc1)C[N+](=O)[O-] + [H] | 371 |
| C-C | [CH3] + O=[N+]([O-])C[CH]Cc1ccccc1 | 373 |
| C-C | C[CH]Cc1ccccc1 + [CH2][N+](=O)[O-] | 380 |
| C-H | C[C](Cc1ccccc1)C[N+](=O)[O-] + [H] | 403 |
| C-H | CC([CH][N+](=O)[O-])Cc1ccccc1 + [H] | 406 |
| C-H | [CH2]C(Cc1ccccc1)C[N+](=O)[O-] + [H] | 428 |
| C-C | [CH2]C(C)C[N+](=O)[O-] + [c]1ccccc1 | 434 |
| C-H | CC(Cc1[c]cccc1)C[N+](=O)[O-] + [H] | 470 |
| C-H | CC(Cc1c[c]ccc1)C[N+](=O)[O-] + [H] | 471 |
| C-H | CC(Cc1cc[c]cc1)C[N+](=O)[O-] + [H] | 473 |

CC(C)CNS(=O)(=O)c1cccc(C(C)C)c1

| bond | radicals formed | bond dissociation enthalpy (kJ/mol) |
| --- | --- | --- |
| N-S | CC(C)C[NH] + CC(C)c1cccc([S](=O)=O)c1 | 310 |
| C-C | C[CH]c1cccc(S(=O)(=O)NCC(C)C)c1 + [CH3] | 321 |
| C-C | C[CH]C + [CH2]NS(=O)(=O)c1cccc(C(C)C)c1 | 351 |
| C-S | CC(C)CN[S](=O)=O + CC(C)c1c[c]ccc1 | 355 |
| C-H | C[C](C)c1cccc(S(=O)(=O)NCC(C)C)c1 + [H] | 362 |
| C-C | [CH3] + C[CH]CNS(=O)(=O)c1cccc(C(C)C)c1 | 372 |
| C-N | [CH2]C(C)C + CC(C)c1cccc(S([NH])(=O)=O)c1 | 387 |
| C-H | CC(C)[CH]NS(=O)(=O)c1cccc(C(C)C)c1 + [H] | 398 |
| C-H | C[C](C)CNS(=O)(=O)c1cccc(C(C)C)c1 + [H] | 406 |
| N-H | CC(C)C[N]S(=O)(=O)c1cccc(C(C)C)c1 + [H] | 421 |
| C-H | [CH2]C(C)c1cccc(S(=O)(=O)NCC(C)C)c1 + [H] | 425 |
| C-C | CC(C)CNS(=O)(=O)c1c[c]ccc1 + C[CH]C | 425 |
| C-H | [CH2]C(C)CNS(=O)(=O)c1cccc(C(C)C)c1 + [H] | 425 |
| C-H | CC(C)CNS(=O)(=O)c1cc[c]c(C(C)C)c1 + [H] | 470 |
| C-H | CC(C)CNS(=O)(=O)c1c[c]cc(C(C)C)c1 + [H] | 472 |
| C-H | CC(C)CNS(=O)(=O)c1[c]c(C(C)C)ccc1 + [H] | 474 |
| C-H | CC(C)CNS(=O)(=O)c1[c]ccc(C(C)C)c1 + [H] | 478 |

CC(C)CNC(=O)C(N)c1ccccc1

| bond | radicals formed | bond dissociation enthalpy (kJ/mol) |
| --- | --- | --- |
| C-C | CC(C)CN[C]=O + N[CH]c1ccccc1 | 298 |
| C-N | CC(C)CNC(=O)[CH]c1ccccc1 + [NH2] | 320 |
| C-H | CC(C)CNC(=O)[C](N)c1ccccc1 + [H] | 323 |
| C-C | C[CH]C + [CH2]NC(=O)C(N)c1ccccc1 | 345 |
| C-C | [CH3] + C[CH]CNC(=O)C(N)c1ccccc1 | 376 |
| C-C | CC(C)CNC(=O)[CH]N + [c]1ccccc1 | 381 |
| C-H | CC(C)[CH]NC(=O)C(N)c1ccccc1 + [H] | 393 |
| C-H | C[C](C)CNC(=O)C(N)c1ccccc1 + [H] | 407 |
| C-N | [CH2]C(C)C + [NH]C(=O)C(N)c1ccccc1 | 414 |
| C-N | CC(C)C[NH] + NC([C]=O)c1ccccc1 | 419 |
| N-H | CC(C)CNC(=O)C([NH])c1ccccc1 + [H] | 425 |
| C-H | [CH2]C(C)CNC(=O)C(N)c1ccccc1 + [H] | 427 |
| N-H | CC(C)C[N]C(=O)C(N)c1ccccc1 + [H] | 460 |
| C-H | CC(C)CNC(=O)C(N)c1[c]cccc1 + [H] | 472 |
| C-H | CC(C)CNC(=O)C(N)c1c[c]ccc1 + [H] | 473 |
| C-H | CC(C)CNC(=O)C(N)c1cc[c]cc1 + [H] | 474 |